## Electron affinities of radicals, calculated (isolated molecules, 298.15 K, from a machine-learned potential, ±1.9 kJ/mol)

| radical | anion | electron affinity (kJ/mol) |
| --- | --- | --- |
| [CH2]C(=O)NC1CSC1 | [CH2-]C(=O)NC1CSC1 | 177.0 |